# Reaction enthalpies from bond strengths (computed, gas phase, 298.15 K, bond dissociation enthalpies in kJ/mol, ±1.9 kJ/mol)

COCC(=O)CN + BrBr (bromine) → COCBr + NCC(=O)Br
Broken: C-C in COCC(=O)CN 328.9, Br-Br in BrBr (bromine) 192.5
Formed: C-Br in COCBr 290.0, C-Br in NCC(=O)Br 291.7
ΔH = 521.4 - 581.7 = -60.3 kJ/mol

CC(=O)C=CN + N (ammonia) → CN (methylamine) + NC=CC=O
Broken: C-C in CC(=O)C=CN 360.8, N-H in N (ammonia) 448.6
Formed: C-N in CN (methylamine) 352.4, C-H in NC=CC=O 383.7
ΔH = 809.4 - 736.1 = 73.3 kJ/mol